A relaxed molecule: calculated positions (Å); atoms in the order of the SMILES, hydrogens last

atom x y z
C1 1.71 0.43 -0.37
C2 0.43 0.38 0.04
C3 -0.11 1.51 0.79
C4 -1.36 1.58 1.25
Br5 -2.00 3.06 2.21
C6 -0.48 -0.80 -0.23
C7 0.15 -1.94 -1.01
H8 2.16 -0.37 -0.93
H9 2.32 1.30 -0.16
H10 0.56 2.34 0.97
H11 -2.11 0.81 1.12
H12 -1.36 -0.43 -0.76
H13 -0.84 -1.17 0.73
H14 1.01 -2.35 -0.48
H15 0.49 -1.61 -1.99
H16 -0.57 -2.74 -1.15

Bonds of each atom but hydrogen, with their lengths:
C1: C2 1.34, H8 1.08, H9 1.08
C2: C1 1.34, C3 1.46, C6 1.51
C3: C2 1.46, C4 1.33, H10 1.08
C4: C3 1.33, Br5 1.88, H11 1.08
Br5: C4 1.88
C6: C2 1.51, C7 1.52, H12 1.09, H13 1.09
C7: C6 1.52, H14 1.09, H15 1.09, H16 1.09

Double bonds: C1=C2, C3=C4

SMILES: C=C(/C=C/Br)CC